**Geometry of C=C(C)/C=N/COC(F)(F)F, C6H8F3NO, computed (isolated molecules, Å, at the energy minimum)**

Rotational constants (GHz): 2.418, 0.530, 0.480

19
C6H8F3NO
F 1.879 0.485 -1.962
H 1.050 -1.915 -1.453
H -0.528 2.585 1.329
F 3.288 -1.122 -2.126
C -2.724 -0.027 0.620
O 2.258 -0.800 -0.182
H -2.862 -0.321 -0.419
C -1.458 2.039 1.237
H -2.366 2.545 1.531
F 3.751 0.585 -0.895
H 1.239 -2.501 0.208
C -0.203 0.166 0.397
H 0.693 0.775 0.521
C 1.088 -1.618 -0.406
N -0.159 -1.025 -0.050
C -1.476 0.783 0.774
C 2.779 -0.227 -1.271
H -3.593 0.539 0.950
H -2.654 -0.947 1.198